**Computed enthalpies of isomers (gas phase, 298.15 K)**

C9H18N2 (±0.9 kJ/mol)

| isomer | relative enthalpy (kJ/mol) |
| --- | --- |
| C1CC[C@@H]2CCCN[C@@H]2NC1 | 11.0 |
| C1CC[C@@H]2CCCN[C@H]2NC1 | 0.0 |

C7H11NOS (±0.8 kJ/mol)

| isomer | relative enthalpy (kJ/mol) |
| --- | --- |
| O=C1N[C@@H](S)[C@H]1C1CCC1 | 2.8 |
| O=C1N[C@@H](S)[C@@H]1C1CCC1 | 0.0 |

C7H8N4 (±2 kJ/mol)

| isomer | relative enthalpy (kJ/mol) |
| --- | --- |
| C#Cc1nc(CC)nnc1N | 303.9 |
| CN(C)c1cnc(C#N)nc1 | 169.8 |
| CN(C)c1cncc(C#N)n1 | 154.4 |
| CN(C)c1cnc(C#N)cn1 | 149.9 |
| N#CCC[C@@](N)(C#N)CC#N | 145.5 |
| CNc1cnc2cn[nH]c2c1 | 136.9 |
| NCc1ccnc2cn[nH]c12 | 114.8 |
| Nc1ccc2nc(N)[nH]c2c1 | 0.0 |

C12H21N3O2S2Si (±1.3 kJ/mol)

| isomer | relative enthalpy (kJ/mol) |
| --- | --- |
| C[Si](C)(C)[C@@H]1SN[C@H](Cc2ccncn2)[C@@H]1S(C)(=O)=O | 33.3 |
| C[Si](C)(C)[C@@H]1SN[C@@H](Cc2ccncn2)[C@@H]1S(C)(=O)=O | 19.3 |
| C[Si](C)(C)[C@@H]1SN[C@@H](Cc2ccncn2)[C@H]1S(C)(=O)=O | 9.9 |
| C[Si](C)(C)[C@@H]1SN[C@H](Cc2ccncn2)[C@H]1S(C)(=O)=O | 0.0 |

C7H16N2O (±1.9 kJ/mol)

| isomer | relative enthalpy (kJ/mol) |
| --- | --- |
| C/N=C(\CCOC)N(C)C | 190.3 |
| CCC[C@@H](N)C(=O)NCC | 0.0 |

C5H7NO3 (±1.7 kJ/mol)

| isomer | relative enthalpy (kJ/mol) |
| --- | --- |
| C=CC[C@@H](C=O)[N+](=O)[O-] | 374.1 |
| N#C[C@@H](CCO)C(=O)O | 18.5 |
| N#CC[C@@H](CO)C(=O)O | 0.0 |

C6H11FOS (±0.8 kJ/mol)

| isomer | relative enthalpy (kJ/mol) |
| --- | --- |
| OC[C@@]1(F)CC[C@H](S)C1 | 0.5 |
| OC[C@@]1(F)CC[C@@H](S)C1 | 0.0 |

C15H20N4S2 (±1.3 kJ/mol)

| isomer | relative enthalpy (kJ/mol) |
| --- | --- |
| c1cc(S[C@@H]2CNC[C@H]3CCNCC[C@H]32)c2nsnc2c1 | 13.7 |
| c1cc(S[C@@H]2CNC[C@@H]3CCNCC[C@@H]32)c2nsnc2c1 | 8.7 |
| c1cc(S[C@@H]2CNC[C@H]3CCNCC[C@@H]32)c2nsnc2c1 | 3.7 |
| c1cc(S[C@@H]2CNC[C@@H]3CCNCC[C@H]32)c2nsnc2c1 | 0.0 |